Computed positions (Å) and forces (eV/Å, ±0.009), distorted molecules. Atoms in the order of the SMILES, hydrogens last

# C=C[C@@H](Br)C[C@H](C=C)SC

Energy above the relaxed shape: 9.64 eV

atom	x (Å)	y (Å)	z (Å)	Fx (eV/Å)	Fy (eV/Å)	Fz (eV/Å)
C1	1.45	3.73	-0.75	-6.75	-1.07	0.72
C2	0.27	3.13	-0.57	-0.29	-2.32	4.76
C3	0.35	1.63	0.42	-13.24	6.64	-3.78
Br4	-0.22	1.98	2.15	0.07	-0.30	0.38
C5	-0.69	0.58	-0.58	-0.26	8.06	-0.13
C6	-0.49	-0.61	-0.04	-3.50	-9.35	3.92
C7	0.70	-1.37	-0.02	3.76	0.90	-6.63
C8	1.47	-1.71	0.96	1.86	-3.44	4.94
S9	-1.85	-1.99	-0.77	-0.52	9.78	-8.64
C10	-1.69	-3.22	0.15	-2.05	-9.48	-5.40
H11	1.29	4.50	-1.32	-0.25	5.13	-2.71
H12	2.33	3.38	-0.81	6.18	-3.12	0.43
H13	-0.75	3.69	-0.47	1.89	-1.19	-0.70
H14	1.15	1.28	0.21	11.09	-4.50	-1.41
H15	-1.73	0.99	-0.59	0.89	-0.56	0.39
H16	-0.32	0.72	-1.58	0.50	-0.05	-0.35
H17	-0.91	-0.94	0.92	-0.25	1.92	0.62
H18	1.22	-1.45	-1.13	-1.26	-0.02	2.64
H19	1.06	-1.77	2.08	0.87	0.65	-2.37
H20	2.45	-2.35	0.86	-2.01	1.60	-0.15
H21	-0.77	-3.54	0.08	4.61	-2.96	0.51
H22	-2.02	-2.84	0.88	-3.71	3.13	11.79
H23	-2.59	-3.88	-0.28	2.36	0.56	1.17

# CO/C(Cc1ccco1)=N/CBr

Energy above the relaxed shape: 4.94 eV

atom	x (Å)	y (Å)	z (Å)	Fx (eV/Å)	Fy (eV/Å)	Fz (eV/Å)
C1	0.73	-2.09	2.17	8.22	4.17	-1.80
O2	0.90	-1.50	0.79	2.02	-2.41	1.95
C3	-0.20	-1.05	0.31	-2.28	-3.10	8.91
C4	-0.06	-0.69	-0.94	-2.40	4.05	-11.01
C5	0.42	0.76	-1.05	6.76	-2.67	-2.99
C6	1.79	1.21	-1.55	-1.78	-1.71	1.33
C7	1.79	2.71	-1.39	-1.76	-7.36	-0.29
C8	0.60	2.84	-0.92	-6.71	6.25	3.54
O9	-0.28	1.77	-0.70	0.85	2.60	-0.15
N10	-1.20	-1.13	1.16	-1.65	2.64	-2.61
C11	-2.32	-0.41	0.58	-3.66	-1.81	2.97
Br12	-3.37	-1.76	-0.63	0.19	0.54	0.36
H13	1.88	-2.32	2.35	-2.63	-0.51	-0.15
H14	0.62	-1.22	2.76	-0.92	0.77	1.18
H15	0.04	-2.78	2.26	-3.24	-3.57	0.22
H16	-1.17	-0.77	-1.65	3.12	0.08	2.27
H17	0.65	-1.32	-1.48	-0.19	0.30	0.29
H18	2.71	0.53	-1.77	-2.03	1.26	0.26
H19	2.53	3.35	-1.51	3.07	2.94	-0.66
H20	0.02	3.82	-0.52	1.72	-2.36	-1.23
H21	-2.22	0.41	-0.09	0.48	0.43	-0.16
H22	-3.23	-0.19	1.41	2.83	-0.53	-2.24

# O=C/C=C\P(=O)(O)O

Energy above the relaxed shape: 2.36 eV

atom	x (Å)	y (Å)	z (Å)	Fx (eV/Å)	Fy (eV/Å)	Fz (eV/Å)
O1	-0.51	-0.87	2.07	1.47	0.48	-0.50
C2	0.64	-0.99	1.65	-0.42	-3.05	-0.21
C3	1.09	-0.94	0.12	5.13	-3.99	6.81
C4	0.77	-0.03	-0.68	-1.68	1.34	-4.31
P5	-0.70	0.82	-0.50	0.88	8.64	-2.55
O6	-0.43	2.09	0.24	-0.11	-1.41	-0.17
O7	-1.85	0.02	-0.03	-3.37	-1.36	-2.01
O8	-1.12	1.26	-2.08	0.03	2.04	0.96
H9	1.40	-1.58	2.36	-1.05	1.77	-1.40
H10	2.16	-1.47	0.11	-2.48	0.86	-0.44
H11	1.17	0.03	-1.67	0.61	0.20	-0.27
H12	-1.80	-0.42	0.78	0.43	-1.27	2.62
H13	-1.22	2.33	-2.26	0.56	-4.25	1.47

# CC/C=C\Cl

Energy above the relaxed shape: 2.77 eV

atom	x (Å)	y (Å)	z (Å)	Fx (eV/Å)	Fy (eV/Å)	Fz (eV/Å)
C1	-1.55	0.16	0.62	5.87	-2.12	12.91
C2	0.02	0.41	0.81	-1.69	0.92	-10.29
C3	0.89	-0.55	-0.15	-2.61	-2.21	1.91
C4	1.41	-0.32	-1.37	1.39	-3.68	0.00
Cl5	1.42	1.17	-2.22	0.06	0.09	0.12
H6	-1.91	0.24	-0.21	-3.60	0.93	-9.87
H7	-1.61	-0.89	1.04	-0.86	1.14	-0.64
H8	-2.02	0.86	1.36	0.06	-0.74	-0.72
H9	0.19	1.36	0.22	0.06	-0.28	1.48
H10	0.47	0.39	1.66	1.78	0.04	5.43
H11	0.70	-1.71	0.27	1.29	2.97	-1.57
H12	2.00	-1.27	-1.91	-1.75	2.94	1.24

# C=C[C@@H](Br)O/C=C\c1cccs1

Energy above the relaxed shape: 0.29 eV

atom	x (Å)	y (Å)	z (Å)	Fx (eV/Å)	Fy (eV/Å)	Fz (eV/Å)
C1	3.30	-0.09	2.71	-0.01	-0.02	-0.01
C2	2.52	-0.52	1.71	0.01	0.00	0.02
C3	2.29	0.29	0.49	0.00	-0.02	-0.02
Br4	3.19	-0.60	-1.04	0.00	0.01	0.01
O5	0.93	0.37	0.25	-0.01	0.03	-0.03
C6	0.55	1.27	-0.71	-0.01	-0.06	0.04
C7	-0.67	1.21	-1.26	0.01	-0.02	0.01
C8	-1.70	0.23	-1.01	-0.14	-0.28	0.14
C9	-2.93	0.20	-1.62	-0.13	-0.33	0.19
C10	-3.74	-0.88	-1.20	0.30	-1.40	1.24
C11	-3.15	-1.74	-0.23	1.94	5.77	-3.45
S12	-1.55	-1.09	0.09	-0.56	-0.57	0.15
H13	3.46	-0.70	3.59	0.00	0.01	-0.01
H14	3.80	0.86	2.66	0.01	0.01	0.00
H15	2.01	-1.47	1.75	0.00	0.01	0.00
H16	2.76	1.27	0.53	0.01	0.02	0.01
H17	1.28	2.02	-0.98	0.01	0.02	-0.01
H18	-0.91	1.97	-1.99	-0.01	-0.01	0.01
H19	-3.23	0.94	-2.35	-0.03	-0.05	0.02
H20	-4.74	-1.07	-1.57	-0.01	0.08	-0.07
H21	-3.49	-2.55	0.21	-1.37	-3.20	1.76

# C[Si](C)(C)CC(=O)CS(C)(=O)=O

Energy above the relaxed shape: 0.51 eV

atom	x (Å)	y (Å)	z (Å)	Fx (eV/Å)	Fy (eV/Å)	Fz (eV/Å)
C1	-0.85	1.09	1.92	-0.85	-0.41	0.40
Si2	-1.40	-0.42	1.01	0.78	0.15	-1.38
C3	-2.25	0.00	-0.61	-0.23	-0.02	-0.57
C4	-2.47	-1.49	2.00	-1.72	-0.39	1.13
C5	0.15	-1.51	0.63	0.35	1.55	0.06
C6	1.31	-0.74	0.06	-1.03	-0.43	-0.02
O7	2.21	-0.29	0.73	0.47	0.23	0.41
C8	1.31	-0.55	-1.44	3.83	-0.07	-0.03
S9	1.47	1.14	-1.99	1.89	0.26	3.79
C10	3.14	1.61	-1.50	-1.27	-0.85	0.94
O11	1.40	1.16	-3.38	-0.52	0.00	-2.92
O12	0.60	1.93	-1.17	-0.41	-0.03	-0.32
H13	-0.27	0.84	2.79	0.23	-0.07	0.30
H14	-1.73	1.64	2.24	0.01	0.08	0.05
H15	-0.28	1.72	1.29	0.60	0.62	-0.60
H16	-3.21	0.54	-0.41	0.63	-0.33	-0.16
H17	-2.51	-0.92	-1.21	0.31	0.95	0.60
H18	-1.60	0.68	-1.21	-0.56	-0.49	0.32
H19	-2.01	-1.72	2.95	0.18	-0.18	0.14
H20	-2.75	-2.43	1.51	0.15	0.15	-0.02
H21	-3.44	-0.99	2.27	0.72	-0.25	-0.37
H22	-0.13	-2.30	-0.02	-0.38	-0.80	-0.71
H23	0.46	-1.91	1.57	0.22	-0.34	0.68
H24	0.47	-0.86	-1.92	-2.73	-1.09	-1.23
H25	2.19	-1.15	-1.91	-1.29	1.07	0.76
H26	3.20	1.49	-0.40	0.09	-0.10	-0.72
H27	3.85	1.01	-2.04	0.33	-0.21	-0.16
H28	3.20	2.63	-1.75	0.20	1.02	-0.38